# Enthalpies of homolysis, calculated (isolated molecules, 298.15 K, machine-learned potential, ±0.6 kcal/mol)

## CC(=O)OC(=O)COC(F)(F)F

bond: radicals formed; enthalpy of homolysis (kcal/mol)
C-F: CC(=O)OC(=O)CO[C](F)F + fluorine atom ([F]); 128.1
C-O: CC(=O)OC(=O)C[O] + F[C](F)F; 102.7
C-H: [CH2]C(=O)OC(=O)COC(F)(F)F + hydrogen atom ([H]); 98.7
C-C: methyl radical ([CH3]) + O=[C]OC(=O)COC(F)(F)F; 93.3
C-H: CC(=O)OC(=O)[CH]OC(F)(F)F + hydrogen atom ([H]); 93.1
C-O: acetyl radical (C[C]=O) + [O]C(=O)COC(F)(F)F; 92.7
C-O: CC([O])=O + O=[C]COC(F)(F)F; 90.1
C-O: [CH2]C(=O)OC(C)=O + [O]C(F)(F)F; 90.0
C-C: CC(=O)O[C]=O + [CH2]OC(F)(F)F; 86.3

## C=CCP(C)c1c(F)nsc1F

C-F: C=CCP(C)c1[c]nsc1F + fluorine atom ([F]); 125.2
C-F: C=CCP(C)c1[c]snc1F + fluorine atom ([F]); 123.4
C-H: [CH]=CCP(C)c1c(F)nsc1F + hydrogen atom ([H]); 111.7
C-H: C=[C]CP(C)c1c(F)nsc1F + hydrogen atom ([H]); 108.4
C-H: [CH2]P(CC=C)c1c(F)nsc1F + hydrogen atom ([H]); 98.6
C-C: vinyl radical ([CH]=C) + [CH2]P(C)c1c(F)nsc1F; 97.7
C-P: C=CC[P]C + Fc1[c]c(F)sn1; 95.3
C-H: C=C[CH]P(C)c1c(F)nsc1F + hydrogen atom ([H]); 85.5
C-P: C=CC[P]c1c(F)nsc1F + methyl radical ([CH3]); 73.3
C-P: allyl radical ([CH2]C=C) + C[P]c1c(F)nsc1F; 57.4

## C=CC1CCC(=O)C(OC(C)=O)C1

C-H: [CH]=CC1CCC(=O)C(OC(C)=O)C1 + hydrogen atom ([H]); 111.7
C-H: C=[C]C1CCC(=O)C(OC(C)=O)C1 + hydrogen atom ([H]); 108.5
C-H: C=CC1[CH]C(OC(C)=O)C(=O)CC1 + hydrogen atom ([H]); 100.3
C-C: vinyl radical ([CH]=C) + CC(=O)OC1C[CH]CCC1=O; 99.9
C-H: C=CC1[CH]CC(=O)C(OC(C)=O)C1 + hydrogen atom ([H]); 99.4
C-H: [CH2]C(=O)OC1CC(C=C)CCC1=O + hydrogen atom ([H]); 99.2
C-O: C=CC1CCC(=O)C([O])C1 + acetyl radical (C[C]=O); 98.9
C-C: C=CC1CCC(=O)C(O[C]=O)C1 + methyl radical ([CH3]); 95.7
C-H: C=CC1C[CH]C(=O)C(OC(C)=O)C1 + hydrogen atom ([H]); 93.0
C-H: C=CC1CCC(=O)[C](OC(C)=O)C1 + hydrogen atom ([H]); 90.0
C-H: C=C[C]1CCC(=O)C(OC(C)=O)C1 + hydrogen atom ([H]); 84.1
C-O: C=CC1C[CH]C(=O)CC1 + CC([O])=O; 80.8

## C=CCC=COC(C=C)CC(C)=O

C-H: [CH]=CC(CC(C)=O)OC=CCC=C + hydrogen atom ([H]); 112.3
C-H: [CH]=CCC=COC(C=C)CC(C)=O + hydrogen atom ([H]); 111.5
C-H: C=CC[C]=COC(C=C)CC(C)=O + hydrogen atom ([H]); 110.5
C-H: C=CCC=[C]OC(C=C)CC(C)=O + hydrogen atom ([H]); 109.6
C-H: C=[C]C(CC(C)=O)OC=CCC=C + hydrogen atom ([H]); 109.0
C-H: C=[C]CC=COC(C=C)CC(C)=O + hydrogen atom ([H]); 107.5
C-O: [CH]=CCC=C + C=CC([O])CC(C)=O; 101.4
C-C: C=CCC=CO[CH]CC(C)=O + vinyl radical ([CH]=C); 98.1
C-H: [CH2]C(=O)CC(C=C)OC=CCC=C + hydrogen atom ([H]); 96.4
C-H: C=CCC=COC([CH]C(C)=O)C=C + hydrogen atom ([H]); 94.2
C-C: allyl radical ([CH2]C=C) + [CH]=COC(C=C)CC(C)=O; 87.9
C-C: C=CCC=COC(C=C)C[C]=O + methyl radical ([CH3]); 85.9
C-C: [CH2]C(C=C)OC=CCC=C + acetyl radical (C[C]=O); 85.4
C-H: C=CCC=CO[C](C=C)CC(C)=O + hydrogen atom ([H]); 84.8
C-C: vinyl radical ([CH]=C) + [CH2]C=COC(C=C)CC(C)=O; 84.5
C-H: C=C[CH]C=COC(C=C)CC(C)=O + hydrogen atom ([H]); 77.8
C-C: C=C[CH]OC=CCC=C + [CH2]C(C)=O; 68.7
C-O: C=CCC=C[O] + C=C[CH]CC(C)=O; 49.6

## Nc1cnc(-c2ccccc2)cn1

C-C: Nc1cn[c]cn1 + phenyl radical ([c]1ccccc1); 115.9
C-H: Nc1cnc(-c2cc[c]cc2)cn1 + hydrogen atom ([H]); 112.9
C-H: Nc1cnc(-c2c[c]ccc2)cn1 + hydrogen atom ([H]); 112.7
C-H: Nc1cnc(-c2[c]cccc2)cn1 + hydrogen atom ([H]); 111.4
C-H: Nc1cnc(-c2ccccc2)[c]n1 + hydrogen atom ([H]); 105.9
C-N: amino radical ([NH2]) + [c]1cnc(-c2ccccc2)cn1; 105.4
C-H: Nc1[c]nc(-c2ccccc2)cn1 + hydrogen atom ([H]); 105.3
N-H: [NH]c1cnc(-c2ccccc2)cn1 + hydrogen atom ([H]); 92.7

## N#Cc1ccc(C2CC2)nc1

C-C: [C]#N + [c]1ccc(C2CC2)nc1; 134.3
C-H: N#Cc1[c]cc(C2CC2)nc1 + hydrogen atom ([H]); 113.8
C-H: N#Cc1c[c]c(C2CC2)nc1 + hydrogen atom ([H]); 113.6
C-C: N#Cc1cc[c]nc1 + [CH]1CC1; 112.6
C-H: N#Cc1ccc(C2[CH]C2)nc1 + hydrogen atom ([H]); 110.4
C-H: N#Cc1[c]nc(C2CC2)cc1 + hydrogen atom ([H]); 108.2
C-H: N#Cc1ccc([C]2CC2)nc1 + hydrogen atom ([H]); 100.6